Calculated conformers (gas phase, atoms numbered as in the SMILES, hydrogens last, from a machine-learned potential, ±0.1 kcal/mol):

**c1ccc(Cc2ccccc2C2CC2)cc1**

conformer: shape | relative energy (kcal/mol)
1: C3-C4-C5-C6 143°; C4-C5-C6-C7 109°; C10-C11-C12-C13 33° | 0.00
2: C3-C4-C5-C6 -135°; C4-C5-C6-C7 -111°; C10-C11-C12-C13 -35° | 0.03
3: C3-C4-C5-C6 142°; C4-C5-C6-C7 103°; C10-C11-C12-C13 -97° | 0.40
4: C3-C4-C5-C6 41°; C4-C5-C6-C7 -112°; C10-C11-C12-C13 9° | 0.42
5: C3-C4-C5-C6 -84°; C4-C5-C6-C7 -7°; C10-C11-C12-C13 -101° | 1.10

**C#Cc1cc(C#N)ccc1C(C)(C)C**

conformer: shape; relative energy (kcal/mol)
1: C9-C10-C11-C12 0°; 0.00
2: C9-C10-C11-C12 -59°; 3.27

**C#Cc1cc(C(=O)O)ccc1Cc1ccccc1**

conformer: shape | relative energy (kcal/mol)
1: C4-C5-C6-O7 180°; C5-C6-O8-H21 180°; C10-C11-C12-C13 0°; C11-C12-C13-C14 -91° | 0.00
2: C4-C5-C6-O7 0°; C5-C6-O8-H21 -180°; C10-C11-C12-C13 0°; C11-C12-C13-C14 -89° | 0.05
3: C4-C5-C6-O7 180°; C5-C6-O8-H21 180°; C10-C11-C12-C13 75°; C11-C12-C13-C14 -109° | 0.16
4: C4-C5-C6-O7 -180°; C5-C6-O8-H21 -180°; C10-C11-C12-C13 105°; C11-C12-C13-C14 135° | 0.22
5: C4-C5-C6-O7 0°; C5-C6-O8-H21 -180°; C10-C11-C12-C13 -106°; C11-C12-C13-C14 -137° | 0.35

**C#Cc1cc(N(C)C)ccc1F**

conformer: shape; relative energy (kcal/mol)
1: C4-C5-N6-C7 -18°; 0.00
2: C4-C5-N6-C7 -129°; 0.23

**C#Cc1cc(SC)ccc1C=C**

conformer: shape | relative energy (kcal/mol)
1: C4-C5-S6-C7 -2°; C9-C10-C11-C12 -15° | 0.00
2: C4-C5-S6-C7 -132°; C9-C10-C11-C12 -18° | 1.22
3: C4-C5-S6-C7 -58°; C9-C10-C11-C12 -19° | 1.29

**C#Cc1ccc(Br)c(OC)c1**

conformer: shape; relative energy (kcal/mol)
1: C6-C8-O9-C10 180°; 0.00
2: C6-C8-O9-C10 115°; 2.81